Reaction energies (calculated, gas phase, 298.15 K, from a machine-learned potential, ±0.03 eV):

| reaction | type | reaction enthalpy (eV) | ΔG (eV) |
| --- | --- | --- | --- |
| CSC(C)C#N + O → CSC(C)C(N)=O | addition of water to the C≡N bond | -0.867 | -0.375 |
| CSC(C)C#N + ClCl → CC(C#N)SCCl + Cl | chlorination of a saturated carbon | -1.169 | -1.136 |
| CSC(C)C#N + OO → CC(C#N)S(C)=O + O | oxidation of the sulfur atom with hydrogen peroxide | -2.248 | -2.181 |
| CSC(C)C#N + C → C#N + CSC(C)C | exchange of groups with methane | 0.325 | 0.308 |
| CCC=COCC1CO1 + O → CCC=COCC(O)CO | opening of the epoxide with water | -1.040 | -0.557 |
| CCC=COCC1CO1 + ClCl → CCC=COCC1(Cl)CO1 + Cl | chlorination of a saturated carbon | -1.324 | -1.282 |
| CCC=COCC1CO1 + [H][H] → CCCCOCC1CO1 | hydrogenation of the C=C bond | -1.128 | -0.737 |
| CCC=COCC1CO1 + Br → CCC(Br)COCC1CO1 | addition of hydrogen bromide to the C=C bond | -0.670 | -0.188 |
| CC(=O)C(O)S(C)(=O)=O + [H][H] → CC(O)C(O)S(C)(=O)=O | hydrogenation of the C=O bond | -0.802 | -0.376 |
| CC(=O)C(O)S(C)(=O)=O + CN → CN=C(C)C(O)S(C)(=O)=O + O | imine formation with methylamine | -0.168 | -0.121 |
| CC(=O)C(O)S(C)(=O)=O + ClCl → CS(=O)(=O)C(O)C(=O)CCl + Cl | chlorination of a saturated carbon | -1.009 | -0.961 |
| CC(=O)C(O)S(C)(=O)=O + NO → CC(=NO)C(O)S(C)(=O)=O + O | oxime formation | -0.445 | -0.377 |